Calculated enthalpies of isomers (isolated molecules, 298.15 K)

C11H11NO3 (±0.2 kcal/mol):

{"isomer": "C=CO[C@H](/C=C\\c1ccccc1)[N+](=O)[O-]", "enthalpy_above_the_lowest_of_these_kcal_per_mol": 1.0}
{"isomer": "C=CO[C@H](/C=C/c1ccccc1)[N+](=O)[O-]", "enthalpy_above_the_lowest_of_these_kcal_per_mol": 0.0}

C4H11NOSi (±0.17 kcal/mol):

{"isomer": "OCC[C@H]1N[C@H]1[SiH3]", "enthalpy_above_the_lowest_of_these_kcal_per_mol": 1.8}
{"isomer": "OCC[C@H]1N[C@@H]1[SiH3]", "enthalpy_above_the_lowest_of_these_kcal_per_mol": 0.0}

C8H12O2S (±0.5 kcal/mol):

{"isomer": "O=C(CS)C(=O)CC1CCC1", "enthalpy_above_the_lowest_of_these_kcal_per_mol": 11.4}
{"isomer": "C=CCCC(=O)C(=O)CSC", "enthalpy_above_the_lowest_of_these_kcal_per_mol": 8.3}
{"isomer": "CSC/C=C/C(=O)CC(C)=O", "enthalpy_above_the_lowest_of_these_kcal_per_mol": 0.0}

C12H12O (±0.2 kcal/mol):

{"isomer": "C#C/C=C(/C)c1ccc(OC)cc1", "enthalpy_above_the_lowest_of_these_kcal_per_mol": 1.3}
{"isomer": "C#C/C=C(\\C)c1ccc(OC)cc1", "enthalpy_above_the_lowest_of_these_kcal_per_mol": 0.0}

C16H24N4O4 (±0.3 kcal/mol):

{"isomer": "C=C(C)[C@@]1(N)[C@@H](C(=O)N(C)c2cnon2)[C@H]1OCOC1CCCC1", "enthalpy_above_the_lowest_of_these_kcal_per_mol": 4.4}
{"isomer": "C=C(C)[C@]1(N)[C@@H](C(=O)N(C)c2cnon2)[C@H]1OCOC1CCCC1", "enthalpy_above_the_lowest_of_these_kcal_per_mol": 3.6}
{"isomer": "C=C(C)[C@]1(N)[C@@H](OCOC2CCCC2)[C@@H]1C(=O)N(C)c1cnon1", "enthalpy_above_the_lowest_of_these_kcal_per_mol": 1.0}
{"isomer": "C=C(C)[C@]1(N)[C@H](OCOC2CCCC2)[C@H]1C(=O)N(C)c1cnon1", "enthalpy_above_the_lowest_of_these_kcal_per_mol": 0.0}

C4H6ClNO (±0.3 kcal/mol):

{"isomer": "C=CC[C@H](Cl)N=O", "enthalpy_above_the_lowest_of_these_kcal_per_mol": 60.8}
{"isomer": "N#C[C@H](Cl)CCO", "enthalpy_above_the_lowest_of_these_kcal_per_mol": 5.4}
{"isomer": "N#C[C@H](CO)CCl", "enthalpy_above_the_lowest_of_these_kcal_per_mol": 2.5}
{"isomer": "N#CC[C@H](Cl)CO", "enthalpy_above_the_lowest_of_these_kcal_per_mol": 0.0}